# Computed tautomeric equilibria (gas phase, 298.15 K, ±0.4 kcal/mol)

tautomer A: tautomer B; ΔH (A to B) (kcal/mol); ΔG (A to B) (kcal/mol)
COc1cccc(NC(O)=CS(C)(=O)=O)c1: COc1cccc(NC(=O)CS(C)(=O)=O)c1; -14.9; -15.3
COc1cccc(N=C(O)CS(C)(=O)=O)c1: COc1cccc(NC(=O)CS(C)(=O)=O)c1; -12.1; -12.4
C=C(O)NC1=CCC(=N)O1: CC(=O)Nc1ccc(N)o1; -25.8; -26.5
CC(=O)N=C1CC=C(N)O1: CC(=O)Nc1ccc(N)o1; -7.0; -7.7
C=C(O)N=C1CC=C(N)O1: CC(=O)Nc1ccc(N)o1; -24.6; -25.5
CC(O)=Nc1ccc(N)o1: CC(=O)Nc1ccc(N)o1; -7.0; -7.8
C#CCC(N)C=C(C)O: C#CCC(N)CC(C)=O; -8.1; -9.0
C#CCC(N)CC(=C)O: C#CCC(N)CC(C)=O; -9.8; -10.9
CCCNC=CC(=N)O: CCCN=CCC(N)=O; -11.9; -11.9
CCCN=CCC(=N)O: CCCN=CCC(N)=O; -12.0; -12.1
CCCN=CC=C(N)O: CCCN=CCC(N)=O; -7.1; -7.5
CCCNC=CC(N)=O: CCCN=CCC(N)=O; -0.1; 0.7